# Calculated conformers of CC(=O)N/C=C\C(=O)OCOC(F)(F)F (isolated molecules, atoms numbered as in the SMILES, hydrogens last, ±0.4 kJ/mol)

conformer	shape	ΔE (kJ/mol)
1	C1-C2-N4-C5 -179°; C2-N4-C5-C6 -180°; C5-C6-C7-O8 -1°; C6-C7-O9-C10 -177°; C7-O9-C10-O11 83°; hydrogen bond N4-H···O8 1.98 Å	0.0
2	C1-C2-N4-C5 -178°; C2-N4-C5-C6 -179°; C5-C6-C7-O8 -1°; C6-C7-O9-C10 -180°; C7-O9-C10-O11 -179°; hydrogen bond N4-H···O8 1.97 Å	0.7
3	C1-C2-N4-C5 0°; C2-N4-C5-C6 -179°; C5-C6-C7-O8 -1°; C6-C7-O9-C10 -177°; C7-O9-C10-O11 81°; hydrogen bond N4-H···O8 2.01 Å	7.3
4	C1-C2-N4-C5 -178°; C2-N4-C5-C6 -179°; C5-C6-C7-O8 -1°; C6-C7-O9-C10 -179°; C7-O9-C10-O11 176°; hydrogen bond N4-H···O8 1.98 Å	7.7
5	C1-C2-N4-C5 -178°; C2-N4-C5-C6 -179°; C5-C6-C7-O8 177°; C6-C7-O9-C10 179°; C7-O9-C10-O11 171°	9.4